# Isomers of C7H8FNO2, computed (gas phase, 298.15 K, ±2 kJ/mol)

isomer	enthalpy above the lowest of these (kJ/mol)
O=C1NC(=O)[C@H](C2CC2)[C@H]1F	0.0
O=CN(CF)Cc1ccco1	46.3
N=C(Cc1ccco1)OCF	77.1
C#CCCC(=O)O/N=C\CF	315.2